# Conformers (calculated, isolated molecules, atoms numbered as in the SMILES, hydrogens last, ±0.1 kcal/mol)

## CC(=O)c1snnc1C(=O)NCC(N)=O

conformer  shape                                                                                                                                 energy above the lowest (kcal/mol)
1          C1-C2-C4-S5 163°; N7-C8-C9-O10 169°; C8-C9-N11-C12 -179°; C9-N11-C12-C13 -83°; N11-C12-C13-N14 63°; hydrogen bond N14-H···O10 2.06 Å  0.00
2          C1-C2-C4-S5 150°; N7-C8-C9-O10 172°; C8-C9-N11-C12 176°; C9-N11-C12-C13 84°; N11-C12-C13-N14 -66°; hydrogen bond N14-H···O10 2.06 Å   0.07
3          C1-C2-C4-S5 -148°; N7-C8-C9-O10 -168°; C8-C9-N11-C12 -177°; C9-N11-C12-C13 177°; N11-C12-C13-N14 179°                                 0.74
4          C1-C2-C4-S5 150°; N7-C8-C9-O10 169°; C8-C9-N11-C12 -177°; C9-N11-C12-C13 -103°; N11-C12-C13-N14 7°                                    1.58
5          C1-C2-C4-S5 149°; N7-C8-C9-O10 169°; C8-C9-N11-C12 -170°; C9-N11-C12-C13 67°; N11-C12-C13-N14 -160°                                   1.66

## CC(=O)c1snnc1[C@@H](C)[C@@H]1CC[C@@H]2CNC[C@H]2S1

conformer  shape                                                                                                                     energy above the lowest (kcal/mol)
1          C1-C2-C4-S5 -29°; N7-C8-C9-C10 -44°; C8-C9-C11-C12 -170°; C9 on C11 axial; C15 on C14 equatorial; C17 on C18 equatorial   0.00
2          C1-C2-C4-S5 -171°; N7-C8-C9-C10 -62°; C8-C9-C11-C12 -163°; C9 on C11 axial; C15 on C14 equatorial; C17 on C18 equatorial  3.04
3          C1-C2-C4-S5 -26°; N7-C8-C9-C10 -58°; C8-C9-C11-C12 172°                                                                   5.10
4          C1-C2-C4-S5 -24°; N7-C8-C9-C10 -61°; C8-C9-C11-C12 172°                                                                   5.31
5          C1-C2-C4-S5 31°; N7-C8-C9-C10 98°; C8-C9-C11-C12 159°                                                                     5.65